Calculated positions (Å), relaxed molecules. Atoms in no particular order

{"atoms": ["H", "H", "H", "C", "H", "O", "H", "C", "C", "H", "C", "H", "H", "C", "C", "H", "H", "O"],
 "positions": [[-1.233, -0.4, -1.899], [1.209, -0.522, -2.552], [2.158, -0.612, 2.596], [-2.052, 1.205, 0.05], [0.984, 0.875, 0.947], [0.12, -0.746, 1.999], [-2.332, 2.2, 0.38], [-0.502, 0.13, -1.298], [1.51, -1.052, 1.848], [-2.891, 0.752, -0.485], [0.433, -0.7, -0.454], [1.515, 0.934, -1.491], [0.333, -1.774, -0.525], [0.83, -0.196, 0.88], [0.931, 0.045, -1.677], [-1.803, 0.584, 0.913], [1.722, -2.08, 1.58], [-0.933, 1.356, -0.809]]}

Bonds of each atom but hydrogen, with their lengths:
C4: H7 1.085, H10 1.093, H16 1.092, O18 1.419
O6: C9 1.431, C14 1.435
C8: H1 1.085, C11 1.508, C15 1.485, O18 1.389
C9: H3 1.083, O6 1.431, C14 1.460, H17 1.083
C11: C8 1.508, H13 1.081, C14 1.480, C15 1.516
C14: H5 1.084, O6 1.435, C9 1.460, C11 1.480
C15: H2 1.079, C8 1.485, C11 1.516, H12 1.080
O18: C4 1.419, C8 1.389

SMILES: CO[C@H]1C[C@H]1[C@@H]1CO1

Atoms in the order of the SMILES: C4, O18, C8, C15, C11, C14, C9, O6


{"atoms": ["N", "H", "C", "H", "C", "N", "C", "H", "H", "O", "C", "C", "C", "C", "C", "N", "H", "N", "C", "C", "O", "H"],
 "positions": [[-3.938, -3.917, -1.992], [1.007, -1.789, -0.35], [0.477, 0.773, 0.331], [-2.153, 1.091, -0.098], [-0.468, -0.232, -0.166], [3.499, 2.387, 1.44], [-2.267, -2.14, -1.113], [1.1, 3.626, 1.329], [-0.584, -3.472, -1.184], [3.522, 3.555, 1.813], [-0.032, -1.521, -0.475], [2.229, 1.875, 1.024], [1.862, 0.635, 0.57], [-2.712, -0.852, -0.806], [-0.923, -2.473, -0.946], [0.055, 2.012, 0.624], [2.506, -0.214, 0.441], [1.139, 2.663, 1.043], [-3.192, -3.123, -1.599], [-1.816, 0.093, -0.337], [4.451, 1.628, 1.391], [-3.754, -0.603, -0.938]]}

Bonds of each atom but hydrogen, with their lengths:
N1: C19 1.158
C3: C5 1.466, C13 1.412, N16 1.341
C5: C3 1.466, C11 1.395, C20 1.397
N6: O10 1.226, C12 1.431, O21 1.219
C7: C14 1.397, C15 1.395, C19 1.435
O10: N6 1.226
C11: H2 1.080, C5 1.395, C15 1.386
C12: N6 1.431, C13 1.371, N18 1.345
C13: C3 1.412, C12 1.371, H17 1.073
C14: C7 1.397, C20 1.384, H22 1.079
C15: C7 1.395, H9 1.081, C11 1.386
N16: C3 1.341, N18 1.332
N18: H8 1.005, C12 1.345, N16 1.332
C19: N1 1.158, C7 1.435
C20: H4 1.080, C5 1.397, C14 1.384
O21: N6 1.219

Double bond: N6=O21
Triple bond: N1#C19
Aromatic bonds: C3:C13, C3:N16, C5:C11, C5:C20, C7:C14, C7:C15, C11:C15, C12:C13, C12:N18, C14:C20, N16:N18

SMILES: N#Cc1ccc(-c2cc([N+](=O)[O-])[nH]n2)cc1

Atoms in the order of the SMILES: N1, C19, C7, C14, C20, C5, C3, C13, C12, N6, O21, O10, N18, N16, C11, C15


{"atoms": ["P", "O", "C", "H", "C", "H", "H", "H", "C", "O", "H", "H", "H", "H", "O", "C", "H", "H", "O", "C", "H"],
 "positions": [[0.558, -0.436, -0.663], [-0.147, -1.812, -0.325], [-0.561, 1.759, -1.522], [-1.051, 1.566, 2.911], [1.336, -0.071, 0.909], [0.044, 1.602, -2.411], [-0.457, -0.637, 2.017], [0.858, -0.1, 3.024], [0.359, 0.086, 2.068], [1.451, -0.422, -1.819], [1.913, 0.844, 0.771], [-1.142, -3.452, -0.989], [-1.565, 2.066, -1.798], [-0.176, -2.624, -2.236], [0.139, 2.421, 1.543], [-0.838, -2.489, -1.384], [-0.109, 2.51, -0.88], [-1.715, -1.917, -1.681], [-0.699, 0.525, -0.798], [-0.236, 1.463, 2.174], [2.039, -0.882, 1.093]]}

Bonds of each atom but hydrogen, with their lengths:
P1: O2 1.583, C5 1.792, O10 1.461, O19 1.588
O2: P1 1.583, C16 1.434
C3: H6 1.087, H13 1.086, H17 1.086, O19 1.437
C5: P1 1.792, C9 1.524, H11 1.091, H21 1.089
C9: C5 1.524, H7 1.091, H8 1.094, C20 1.504
O10: P1 1.461
O15: C20 1.207
C16: O2 1.434, H12 1.084, H14 1.087, H18 1.088
O19: P1 1.588, C3 1.437
C20: H4 1.104, C9 1.504, O15 1.207

Double bonds: P1=O10, O15=C20

SMILES: COP(=O)(CCC=O)OC

Atoms in the order of the SMILES: C3, O19, P1, O10, C5, C9, C20, O15, O2, C16


{"atoms": ["H", "O", "H", "C", "C", "F", "H", "C", "H", "C", "H", "C", "O", "H", "H", "C", "H", "H"],
 "positions": [[-1.893, -0.681, -2.083], [-0.189, 1.938, 1.139], [1.51, -1.418, 2.639], [-1.547, 0.847, -0.562], [0.787, 0.106, -0.165], [-2.683, 0.923, 0.206], [-1.61, 1.623, -1.331], [-1.306, -0.515, -1.184], [2.492, -0.189, 1.808], [0.208, -0.499, -1.433], [0.621, -1.487, -1.619], [1.475, -0.533, 2.011], [0.835, -0.923, 0.807], [-1.555, -1.282, -0.451], [1.768, 0.575, -0.283], [-0.287, 1.114, 0.266], [0.928, 0.259, 2.521], [0.447, 0.141, -2.285]]}

Bonds of each atom but hydrogen, with their lengths:
O2: C16 1.204
C4: F6 1.373, H7 1.094, C8 1.517, C16 1.531
C5: C10 1.520, O13 1.416, H15 1.094, C16 1.535
F6: C4 1.373
C8: H1 1.086, C4 1.517, C10 1.534, H14 1.090
C10: C5 1.520, C8 1.534, H11 1.087, H18 1.092
C12: H3 1.086, H9 1.093, O13 1.418, H17 1.089
O13: C5 1.416, C12 1.418
C16: O2 1.204, C4 1.531, C5 1.535

Double bond: O2=C16

SMILES: CO[C@H]1CC[C@@H](F)C1=O

Atoms in the order of the SMILES: C12, O13, C5, C10, C8, C4, F6, C16, O2


{"atoms": ["H", "H", "C", "F", "C", "H", "C", "H", "H", "C", "C", "H", "C", "H", "C", "H", "H", "F", "C", "F"],
 "positions": [[0.158, 2.544, 1.612], [-2.087, 1.574, 1.161], [-0.188, -2.172, -0.856], [2.034, -1.473, -1.297], [-0.687, -1.052, -0.326], [0.044, 3.563, 0.108], [-0.361, 1.411, -0.224], [-1.764, -0.932, -0.375], [1.148, -1.095, 1.65], [1.262, -2.516, -0.987], [0.038, 0.074, 0.29], [1.433, 0.731, 1.724], [-1.595, 2.075, 0.341], [-0.22, 1.539, -1.289], [-0.23, 2.648, 0.61], [-0.849, -2.926, -1.257], [-2.248, 2.599, -0.341], [1.764, -3.06, 0.135], [0.922, -0.108, 1.276], [1.424, -3.427, -1.957]]}

Bonds of each atom but hydrogen, with their lengths:
C3: C5 1.336, C10 1.496, H16 1.080
F4: C10 1.334
C5: C3 1.336, H8 1.085, C11 1.474
C7: C11 1.487, C13 1.511, H14 1.082, C15 1.498
C10: C3 1.496, F4 1.334, F18 1.344, F20 1.341
C11: C5 1.474, C7 1.487, C19 1.337
C13: H2 1.080, C7 1.511, C15 1.505, H17 1.080
C15: H1 1.080, H6 1.079, C7 1.498, C13 1.505
F18: C10 1.344
C19: H9 1.079, C11 1.337, H12 1.080
F20: C10 1.341

Double bonds: C3=C5, C11=C19

SMILES: C=C(/C=C\C(F)(F)F)C1CC1

Atoms in the order of the SMILES: C19, C11, C5, C3, C10, F20, F18, F4, C7, C15, C13


{"atoms": ["C", "C", "H", "H", "C", "H", "H", "C", "H", "H", "C", "C", "H", "N", "H", "H", "H", "C", "C", "C", "H", "H", "C", "H", "Br", "C", "C", "H", "H", "H", "H", "H"],
 "positions": [[0.691, -3.135, -1.088], [-1.871, 2.669, 1.297], [-2.253, 2.551, 2.312], [1.792, 1.443, -0.269], [0.867, -0.326, -0.994], [-2.704, 2.538, 0.604], [-0.834, -0.361, -2.305], [1.779, -1.125, -0.309], [-0.142, 2.951, -0.567], [1.415, -5.021, -0.898], [-0.128, -0.957, -1.742], [-1.338, 0.25, 1.245], [-1.138, 1.619, -1.113], [0.561, -4.524, -1.09], [1.162, 1.128, 1.893], [0.097, -4.894, -1.903], [-1.5, 3.691, 1.19], [0.946, 1.161, -0.89], [-0.766, 1.65, 1.018], [-0.317, 1.881, -0.44], [-0.998, -2.808, -2.375], [2.407, -3.112, 0.202], [-0.219, -2.336, -1.789], [-2.144, 0.039, 0.54], [1.447, 1.908, -2.66], [1.693, -2.511, -0.346], [0.389, 1.893, 1.987], [-0.585, -0.528, 1.135], [-1.749, 0.183, 2.254], [2.566, -0.658, 0.269], [0.848, 2.869, 1.815], [0.027, 1.869, 3.015]]}

Bonds of each atom but hydrogen, with their lengths:
C1: N14 1.395, C23 1.399, C26 1.394
C2: H3 1.091, H6 1.091, H17 1.093, C19 1.529
C5: C8 1.393, C11 1.396, C18 1.493
C8: C5 1.393, C26 1.389, H30 1.082
C11: C5 1.396, H7 1.082, C23 1.383
C12: C19 1.529, H24 1.091, H28 1.088, H29 1.092
N14: C1 1.395, H10 1.007, H16 1.007
C18: H4 1.087, C5 1.493, C20 1.522, Br25 1.985
C19: C2 1.529, C12 1.529, C20 1.543, C27 1.527
C20: H9 1.092, H13 1.093, C18 1.522, C19 1.543
C23: C1 1.399, C11 1.383, H21 1.083
Br25: C18 1.985
C26: C1 1.394, C8 1.389, H22 1.082
C27: H15 1.092, C19 1.527, H31 1.092, H32 1.090

Aromatic bonds: C1:C23, C1:C26, C5:C8, C5:C11, C8:C26, C11:C23

SMILES: CC(C)(C)C[C@H](Br)c1ccc(N)cc1

Atoms in the order of the SMILES: C2, C19, C12, C27, C20, C18, Br25, C5, C11, C23, C1, N14, C26, C8